**Geometry of CC(=O)NCCCB(O)O, C5H12BNO3, computed (gas phase, Å, at the energy minimum)**

22
CC(=O)NCCCB(O)O
H -2.235 -0.338 0.331
H 1.072 0.886 -0.995
C 0.941 1.016 3.203
H 1.732 0.304 3.431
H -0.140 -2.143 -2.337
H 0.134 0.891 3.921
H -1.068 0.793 -0.333
B 0.283 -0.028 -2.599
C -0.511 -1.211 -1.904
H -0.791 -2.209 0.008
H -1.222 -0.095 2.409
O 1.038 0.903 -1.965
C 0.496 0.797 1.782
O 0.204 0.039 -3.964
H 0.636 -1.197 -0.083
H 1.355 2.016 3.287
N -0.697 0.194 1.606
C -0.411 -1.263 -0.384
H 0.719 0.777 -4.297
C -1.172 -0.111 0.267
O 1.195 1.138 0.832
H -1.559 -1.158 -2.217

Rotational constants (GHz): 2.717, 0.679, 0.576